# Conformers, computed (gas phase, atoms numbered as in the SMILES, hydrogens last, from a machine-learned potential, ±0.4 kJ/mol)

## C[C@H]([C@H]1[C@H](Sc2cnncn2)CN[C@H]1S)[C@@H](C#N)B(O)O

conformer,shape,energy above the lowest (kJ/mol)
1,C1-C2-C3-C4 62°; C3-C4-S5-C6 -64°; C4-S5-C6-C7 175°; N13-C14-S15-H34 -50°; C1-C2-C16-C17 -66°,0.0
2,C1-C2-C3-C4 61°; C3-C4-S5-C6 170°; C4-S5-C6-C7 179°; N13-C14-S15-H34 71°; C1-C2-C16-C17 93°,1.2
3,C1-C2-C3-C4 60°; C3-C4-S5-C6 -64°; C4-S5-C6-C7 177°; N13-C14-S15-H34 -54°; C1-C2-C16-C17 88°,7.1
4,C1-C2-C3-C4 61°; C3-C4-S5-C6 176°; C4-S5-C6-C7 -3°; N13-C14-S15-H34 -52°; C1-C2-C16-C17 -65°,9.7
5,C1-C2-C3-C4 -38°; C3-C4-S5-C6 172°; C4-S5-C6-C7 179°; N13-C14-S15-H34 -157°; C1-C2-C16-C17 -61°,21.6

## C[C@H]([C@@H]1[C@H](S)NC[C@@H]1Sc1cnncn1)[C@H](C#N)B(O)O

conformer,shape,energy above the lowest (kJ/mol)
1,C1-C2-C3-C4 180°; C3-C4-S5-H28 -161°; C7-C8-S9-C10 88°; C8-S9-C10-C11 179°; C1-C2-C16-C17 66°,0.0
2,C1-C2-C3-C4 -173°; C3-C4-S5-H28 -51°; C7-C8-S9-C10 67°; C8-S9-C10-C11 7°; C1-C2-C16-C17 63°,6.0
3,C1-C2-C3-C4 -175°; C3-C4-S5-H28 166°; C7-C8-S9-C10 71°; C8-S9-C10-C11 -180°; C1-C2-C16-C17 -31°,6.3
4,C1-C2-C3-C4 174°; C3-C4-S5-H28 55°; C7-C8-S9-C10 100°; C8-S9-C10-C11 -180°; C1-C2-C16-C17 -44°,16.5

## C[C@H]1CCC[C@H](C(F)(F)F)O1

conformer,shape,energy above the lowest (kJ/mol)
1,C5-C6-C7-F8 62°; C1 on C2 equatorial; C7 on C6 axial,0.0
2,C5-C6-C7-F8 -63°,9.7
3,C5-C6-C7-F8 56°,14.9
4,C5-C6-C7-F8 -178°,15.2

## FC(F)[C@]12CCCCCC[C@@H]1CCCC2

conformer,shape,energy above the lowest (kJ/mol)
1,F1-C2-C4-C5 60°; C2 on C4 axial; C5 on C4 equatorial; C10 on C11 equatorial,0.0
2,F1-C2-C4-C5 -176°; C2 on C4 axial; C5 on C4 equatorial; C10 on C11 equatorial,7.6
3,F1-C2-C4-C5 174°; C2 on C4 axial; C5 on C4 equatorial; C10 on C11 equatorial,11.2
4,F1-C2-C4-C5 78°; C2 on C4 axial; C5 on C4 equatorial; C10 on C11 equatorial,15.4
5,F1-C2-C4-C5 169°; C2 on C4 axial; C5 on C4 equatorial; C10 on C11 equatorial,15.7

## N#CC/C=C/[C@H]1C[C@H]1c1ccco1

conformer,shape,energy above the lowest (kJ/mol)
1,C2-C3-C4-C5 -2°; C4-C5-C6-C7 7°; C7-C8-C9-C10 -23°,0.0
2,C2-C3-C4-C5 -125°; C4-C5-C6-C7 7°; C7-C8-C9-C10 -23°,1.8
3,C2-C3-C4-C5 -4°; C4-C5-C6-C7 5°; C7-C8-C9-C10 169°,2.2
4,C2-C3-C4-C5 0°; C4-C5-C6-C7 -111°; C7-C8-C9-C10 -13°,2.3
5,C2-C3-C4-C5 0°; C4-C5-C6-C7 -113°; C7-C8-C9-C10 -10°,2.4

## N#CC/C=C/[C@H]1C[C@@H]1c1ccco1

conformer,shape,energy above the lowest (kJ/mol)
1,C2-C3-C4-C5 120°; C4-C5-C6-C7 146°; C7-C8-C9-C10 20°,0.0
2,C2-C3-C4-C5 -121°; C4-C5-C6-C7 147°; C7-C8-C9-C10 21°,0.7
3,C2-C3-C4-C5 -2°; C4-C5-C6-C7 15°; C7-C8-C9-C10 15°,1.9
4,C2-C3-C4-C5 1°; C4-C5-C6-C7 -93°; C7-C8-C9-C10 -90°,3.4